Computed deprotonation enthalpies (isolated molecules, 298.15 K, machine-learned potential, ±0.02 eV)

**C#Cc1cccc(C(N)=O)n1**

ion formed: atom, deprotonation enthalpy (eV)
C#Cc1cccc(C([NH-])=O)n1: N, 15.600
[C-]#Cc1cccc(C(N)=O)n1: C, 15.710

**OCCSSCOc1ccccc1**

[O-]CCSSCOc1ccccc1: O, 15.437

**COCC(=O)NCC(F)(F)F**

COCC(=O)[N-]CC(F)(F)F: N, 15.081
CO[CH-]C(=O)NCC(F)(F)F: C, 16.040